Tautomers (calculated, isolated molecules, 298.15 K, ±0.018 eV)

| tautomer A | tautomer B | ΔH (A to B) (eV) | ΔG (A to B) (eV) |
| --- | --- | --- | --- |
| CNC(=O)OCSC | CN=C(O)OCSC | 0.822 | 0.837 |
| CNC(=O)OC[N+](=O)[O-] | CNC(=O)OC=[N+]([O-])O | 0.721 | 0.696 |
| CNC(=O)OC[N+](=O)[O-] | CN=C(O)OC=[N+]([O-])O | 1.594 | 1.581 |
| CNC(=O)OC[N+](=O)[O-] | CN=C(O)OC[N+](=O)[O-] | 0.861 | 0.869 |